**Geometry, computed (isolated molecules, Å, at the energy minimum)**

C=CCCSSCCCO, C7H14OS2:

Rotational constants (GHz): 1.088, 0.716, 0.490

24
C=CCCSSCCCO
C 1.0969 -1.6874 -1.0052
C -0.0608 -1.8698 -1.6374
C -1.4098 -1.7464 -1.0028
C -2.2841 -0.6903 -1.6711
S -1.6573 1.0097 -1.5551
S -2.0368 1.5191 0.3753
C -0.5172 1.1124 1.2864
C 0.7257 1.8074 0.7621
C 1.9214 1.5787 1.6622
O 2.1811 0.1792 1.7133
H 1.1434 -1.4220 0.0430
H 2.0381 -1.7888 -1.5271
H -0.0533 -2.1161 -2.6952
H -1.9366 -2.7027 -1.0788
H -1.3122 -1.5225 0.0602
H -2.3513 -0.8731 -2.7466
H -3.2935 -0.6990 -1.2642
H -0.3781 0.0353 1.3155
H -0.7457 1.4468 2.3024
H 0.9500 1.4414 -0.2405
H 0.5425 2.8810 0.6890
H 1.7112 1.9616 2.6662
H 2.7881 2.1144 1.2671
H 2.9383 0.0311 2.2814

C=CCCSSCCO, C6H12OS2:

Rotational constants (GHz): 1.766, 0.576, 0.474

21
C=CCCSSCCO
C 0.3351 2.8874 -2.3614
C -0.4230 2.6728 -1.2878
C 0.0936 2.1536 0.0181
C -0.5048 0.7848 0.3324
S 0.1045 0.2551 1.9627
S -0.8819 -1.4943 2.2898
C 0.2911 -2.7485 1.6921
C 0.5530 -2.6536 0.2032
O -0.6280 -2.7648 -0.5625
H -0.0889 3.2522 -3.2853
H 1.4018 2.7057 -2.3394
H -1.4896 2.8631 -1.3436
H 1.1818 2.0817 -0.0177
H -0.1635 2.8461 0.8233
H -1.5921 0.8360 0.3753
H -0.2144 0.0598 -0.4265
H -0.1870 -3.6983 1.9381
H 1.2168 -2.6586 2.2578
H 1.1997 -3.4750 -0.1025
H 1.0796 -1.7175 -0.0096
H -1.2837 -2.1881 -0.1565

C=CCCSSCc1ccc(C#N)cc1, C12H13NS2:

Rotational constants (GHz): 0.540, 0.373, 0.258

28
C=CCCSSCc1ccc(C#N)cc1
C 1.1622 3.5447 1.9652
C 1.0732 2.3547 1.3736
C 0.8252 1.0670 2.0957
C -0.4848 0.4385 1.6424
S -0.8395 -1.1716 2.4117
S 0.7070 -2.3512 1.8297
C 0.1117 -3.0729 0.2577
C -0.1841 -2.0285 -0.7691
C 0.8557 -1.3414 -1.4009
C 0.5881 -0.3113 -2.2862
C -0.7382 0.0477 -2.5482
C -1.0210 1.1248 -3.4519
N -1.2469 1.9976 -4.1790
C -1.7845 -0.6396 -1.9339
C -1.5018 -1.6739 -1.0506
H 1.3336 4.4455 1.3946
H 1.0691 3.6442 3.0388
H 1.1664 2.2915 0.2937
H 0.8024 1.2338 3.1730
H 1.6344 0.3628 1.8875
H -1.3336 1.0564 1.9430
H -0.5171 0.3314 0.5590
H -0.7633 -3.6836 0.4678
H 0.9290 -3.7246 -0.0552
H 1.8813 -1.6063 -1.1801
H 1.3920 0.2212 -2.7734
H -2.8060 -0.3585 -2.1439
H -2.3107 -2.1982 -0.5612

C=CCCSSCc1ccc(F)cc1, C11H13FS2:

Rotational constants (GHz): 0.514, 0.493, 0.286

27
C=CCCSSCc1ccc(F)cc1
C -1.9593 3.7128 -0.6741
C -1.6556 2.4660 -0.3180
C -0.8532 2.1055 0.8937
C 0.4517 1.4266 0.4888
S 1.3346 0.9186 1.9973
S 2.9788 -0.0248 1.2756
C 2.4202 -1.7639 1.1217
C 1.2193 -1.9129 0.2457
C 1.3369 -1.8560 -1.1444
C 0.2140 -1.8995 -1.9593
C -1.0315 -1.9950 -1.3607
F -2.1236 -2.0257 -2.1426
C -1.1887 -2.0637 0.0102
C -0.0499 -2.0253 0.8099
H -1.6448 4.5585 -0.0764
H -2.5317 3.9191 -1.5667
H -1.9830 1.6386 -0.9397
H -1.4254 1.4206 1.5255
H -0.6445 2.9997 1.4831
H 1.0871 2.1085 -0.0733
H 0.2529 0.5441 -0.1163
H 3.2898 -2.2770 0.7082
H 2.2308 -2.1495 2.1211
H 2.3165 -1.7573 -1.5931
H 0.2890 -1.8550 -3.0355
H -2.1785 -2.1459 0.4340
H -0.1520 -2.0670 1.8854

C=CCCSSCc1ccc(N)cc1, C11H15NS2:

Rotational constants (GHz): 0.631, 0.463, 0.333

29
C=CCCSSCc1ccc(N)cc1
C 0.1155 -2.3599 -2.2769
C -0.3087 -1.2029 -2.7829
C -1.4213 -0.3888 -2.1987
C -0.8889 0.9149 -1.6197
S -2.1714 1.9898 -0.9036
S -3.0690 0.8451 0.5118
C -2.0223 1.1034 1.9921
C -0.6002 0.7028 1.7748
C 0.3919 1.6642 1.6067
C 1.7006 1.3027 1.3084
C 2.0491 -0.0407 1.1723
N 3.3439 -0.4096 0.8055
C 1.0577 -1.0116 1.3486
C -0.2431 -0.6405 1.6452
H 0.9361 -2.9043 -2.7215
H -0.3554 -2.7897 -1.4019
H 0.1886 -0.7948 -3.6571
H -1.9156 -0.9541 -1.4078
H -2.1703 -0.1606 -2.9599
H -0.4522 1.5405 -2.4023
H -0.1197 0.7231 -0.8741
H -2.0997 2.1475 2.2880
H -2.5072 0.4887 2.7529
H 0.1370 2.7122 1.6928
H 2.4551 2.0669 1.1728
H 4.0531 0.2602 1.0518
H 3.6052 -1.3405 1.0829
H 1.3117 -2.0585 1.2413
H -1.0010 -1.4057 1.7585